Vibrations (calculated, gas phase, harmonic):

**ONc1nncnc1C(F)(F)F, C4H3F3N4O**

Harmonic vibrations (cm^-1): 38, 98, 140, 160, 217, 262, 333, 348, 353, 376, 493, 502, 538, 585, 612, 644, 653, 718, 806, 820, 897, 938, 1057, 1086, 1141, 1176, 1211, 1227, 1271, 1352, 1402, 1419, 1478, 1566, 1586, 1620, 3233, 3584, 3600
Zero-point energy: 2.451 eV
Entropy at 298.15 K (vibrations below 60 cm^-1 counted as 60): 412.3 J/(mol K)
Rotational constants (GHz): 1.337, 0.875, 0.583

**ONc1nncnc1O, C3H4N4O2**

Harmonic vibrations (cm^-1): 129, 174, 217, 305, 350, 369, 479, 523, 552, 584, 608, 632, 684, 802, 845, 939, 944, 1052, 1121, 1146, 1271, 1324, 1335, 1410, 1436, 1511, 1568, 1596, 1661, 3225, 3562, 3590, 3768
Zero-point energy: 2.462 eV
Entropy at 298.15 K (vibrations below 60 cm^-1 counted as 60): 353.7 J/(mol K)
Rotational constants (GHz): 2.688, 1.677, 1.036

**ONc1nnn[nH]1, CH3N5O**

Harmonic vibrations (cm^-1): 95, 215, 311, 398, 500, 549, 683, 720, 753, 900, 994, 1036, 1053, 1079, 1128, 1276, 1369, 1406, 1415, 1538, 1632, 3533, 3687, 3820
Zero-point energy: 1.865 eV
Entropy at 298.15 K (vibrations below 60 cm^-1 counted as 60): 322.5 J/(mol K)
Rotational constants (GHz): 8.207, 2.158, 1.736

**ONc1nnns1, CH2N4OS**

Harmonic vibrations (cm^-1): 110, 188, 280, 375, 467, 535, 589, 652, 679, 722, 812, 943, 1041, 1098, 1281, 1341, 1398, 1452, 1523, 3537, 3811
Zero-point energy: 1.416 eV
Entropy at 298.15 K (vibrations below 60 cm^-1 counted as 60): 331.1 J/(mol K)
Rotational constants (GHz): 5.268, 1.966, 1.449